## Conformers of N#C[C@H](CC(F)F)C(F)(F)F, calculated (isolated molecules, atoms numbered as in the SMILES, hydrogens last, from a machine-learned potential, ±0.4 kJ/mol)

conformer	shape	energy above the lowest (kJ/mol)
1	C2-C3-C4-C5 62°; C3-C4-C5-F6 177°; C2-C3-C8-F9 64°	0.0
2	C2-C3-C4-C5 80°; C3-C4-C5-F6 60°; C2-C3-C8-F9 66°	5.1
3	C2-C3-C4-C5 166°; C3-C4-C5-F6 -171°; C2-C3-C8-F9 -175°	5.2
4	C2-C3-C4-C5 76°; C3-C4-C5-F6 178°; C2-C3-C8-F9 -174°	9.7
5	C2-C3-C4-C5 -68°; C3-C4-C5-F6 60°; C2-C3-C8-F9 -63°	12.3